**Conformers of O=S(=O)(C#Cc1nc2nccnc2[nH]1)N[C@@H]1N[C@H]2CCCC[C@H]2S1 (computed, gas phase, atoms numbered as in the SMILES, hydrogens last, ±0.1 kcal/mol)**

conformer: shape, relative energy (kcal/mol)
1: O1-S2-N15-C16 -38°; S2-N15-C16-N17 -58°; N17 on C18 axial; S24 on C23 equatorial, 0.00
2: O1-S2-N15-C16 -172°; S2-N15-C16-N17 -57°; N17 on C18 axial; S24 on C23 equatorial, 0.04
3: O1-S2-N15-C16 -170°; S2-N15-C16-N17 -94°; N17 on C18 axial; S24 on C23 equatorial; hydrogen bond N14-H···N17 2.09 Å, 1.16
4: O1-S2-N15-C16 43°; S2-N15-C16-N17 137°; N17 on C18 axial; S24 on C23 equatorial, 2.61